## Vibrations (computed, gas phase, harmonic)

### O=C(OC1CCCCCC1)c1nc2cccnc2[nH]1, C14H17N3O2

Vibrational wavenumbers, cm⁻¹: 28, 31, 42, 78, 97, 111, 166, 203, 225, 258, 264, 294, 308, 321, 369, 402, 415, 441, 470, 510, 558, 572, 584, 597, 604, 646, 660, 746, 788, 797, 803, 808, 818, 834, 850, 866, 891, 918, 925, 958, 974, 987, 990, 1008, 1024, 1040, 1045, 1051, 1099, 1129, 1137, 1161, 1179, 1199, 1230, 1238, 1247, 1259, 1301, 1308, 1308, 1309, 1319, 1357, 1368, 1385, 1390, 1399, 1402, 1404, 1411, 1420, 1437, 1479, 1481, 1490, 1494, 1497, 1506, 1514, 1528, 1551, 1628, 1655, 1760, 3013, 3017, 3025, 3035, 3039, 3041, 3064, 3070, 3076, 3079, 3082, 3090, 3102, 3182, 3203, 3217, 3654
Zero-point energy: 791.6 kJ/mol
Entropy at 298.15 K (vibrations below 60 cm^-1 counted as 60): 529.9 J/(mol K)
Rotational constants (GHz): 1.104, 0.154, 0.143

### O=C(OC1CCCCCCC1)[C@@]12CCCCCC[C@@H]1CCS2, C19H32O2S

Vibrational wavenumbers, cm⁻¹: 17, 27, 47, 59, 76, 108, 117, 128, 148, 168, 172, 201, 205, 228, 252, 266, 280, 289, 314, 330, 341, 354, 378, 382, 407, 433, 447, 458, 467, 483, 498, 519, 545, 583, 641, 711, 729, 748, 753, 757, 776, 784, 822, 831, 840, 851, 862, 876, 888, 898, 909, 931, 947, 961, 976, 981, 994, 997, 1011, 1021, 1027, 1048, 1060, 1068, 1070, 1106, 1107, 1128, 1130, 1140, 1141, 1151, 1161, 1162, 1171, 1181, 1211, 1220, 1224, 1248, 1252, 1273, 1278, 1282, 1288, 1296, 1300, 1306, 1314, 1325, 1333, 1346, 1351, 1358, 1368, 1373, 1379, 1386, 1389, 1393, 1393, 1400, 1401, 1403, 1409, 1410, 1412, 1424, 1476, 1483, 1487, 1488, 1490, 1492, 1494, 1494, 1495, 1498, 1502, 1506, 1514, 1517, 1522, 1765, 3015, 3015, 3018, 3018, 3023, 3024, 3025, 3026, 3034, 3039, 3041, 3044, 3049, 3054, 3056, 3059, 3062, 3065, 3066, 3068, 3071, 3073, 3074, 3081, 3083, 3088, 3090, 3099, 3109, 3114, 3114, 3126
Zero-point energy: 1285.8 kJ/mol
Entropy at 298.15 K (vibrations below 60 cm^-1 counted as 60): 627.2 J/(mol K)
Rotational constants (GHz): 0.427, 0.155, 0.142

### O=C(OC1CCCCCCC1)C1CCCCC1, C15H26O2

Vibrational wavenumbers, cm⁻¹: 10, 32, 46, 67, 92, 134, 146, 179, 202, 224, 234, 255, 279, 301, 314, 346, 370, 400, 407, 440, 447, 483, 506, 509, 586, 707, 733, 749, 774, 803, 806, 819, 840, 853, 866, 903, 911, 913, 941, 946, 964, 976, 1001, 1014, 1038, 1053, 1063, 1071, 1077, 1095, 1100, 1123, 1142, 1143, 1150, 1163, 1166, 1203, 1213, 1218, 1260, 1268, 1279, 1284, 1292, 1302, 1309, 1325, 1335, 1346, 1356, 1358, 1364, 1370, 1378, 1382, 1389, 1391, 1397, 1397, 1406, 1412, 1413, 1431, 1483, 1489, 1489, 1491, 1493, 1494, 1496, 1499, 1501, 1512, 1517, 1523, 1777, 3017, 3019, 3020, 3024, 3025, 3025, 3028, 3030, 3033, 3040, 3048, 3049, 3053, 3059, 3070, 3074, 3075, 3075, 3076, 3079, 3082, 3082, 3088, 3092, 3095, 3101
Zero-point energy: 1036.1 kJ/mol
Entropy at 298.15 K (vibrations below 60 cm^-1 counted as 60): 542.9 J/(mol K)
Rotational constants (GHz): 1.279, 0.183, 0.178

### O=C(O[C@@H]1CCCCCCO1)c1ccccc1, C14H18O3

Vibrational wavenumbers, cm⁻¹: 33, 34, 57, 78, 106, 111, 162, 189, 208, 266, 269, 330, 341, 363, 397, 411, 438, 471, 486, 505, 528, 614, 624, 692, 700, 722, 740, 766, 821, 836, 847, 868, 884, 894, 959, 961, 979, 1001, 1006, 1014, 1018, 1035, 1047, 1055, 1063, 1096, 1118, 1123, 1145, 1161, 1175, 1180, 1194, 1212, 1226, 1270, 1284, 1304, 1311, 1324, 1336, 1348, 1349, 1358, 1397, 1398, 1411, 1412, 1414, 1433, 1482, 1485, 1488, 1492, 1506, 1512, 1517, 1530, 1633, 1652, 1775, 3020, 3026, 3042, 3043, 3049, 3050, 3052, 3060, 3072, 3082, 3096, 3099, 3112, 3184, 3195, 3205, 3214, 3222
Zero-point energy: 788.3 kJ/mol
Entropy at 298.15 K (vibrations below 60 cm^-1 counted as 60): 516.3 J/(mol K)
Rotational constants (GHz): 1.356, 0.210, 0.193